**Electron affinities of radicals (computed, gas phase, 298.15 K, machine-learned potential, ±2 kJ/mol)**

radical: anion | electron affinity (kJ/mol)
COC[N]C(=O)NCS: COC[N-]C(=O)NCS | 272.1
COCNC(=O)[N]CS: COCNC(=O)[N-]CS | 267.7
COCNC(=O)NC[S]: COCNC(=O)NC[S-] | 253.7